Calculated proton affinities (isolated molecules, 298.15 K, ±0.02 eV)

N=C(CC(N)=O)OCOC(F)(F)F

ion formed                    atom  proton affinity (eV)
NC(=O)CC(=[NH2+])OCOC(F)(F)F  N     9.774

N=C(CC(N)=O)OCc1ccc(F)cc1

ion formed                      atom  proton affinity (eV)
NC(=O)CC(=[NH2+])OCc1ccc(F)cc1  N     10.100

N=C(CC1CCC1)OCBr

ion formed             atom  proton affinity (eV)
[NH2+]=C(CC1CCC1)OCBr  N     9.720
N=C(CC1CCC1)[OH+]CBr   O     7.927

N=C(CC1CCC1)OCC(=O)O

ion formed                 atom  proton affinity (eV)
[NH2+]=C(CC1CCC1)OCC(=O)O  N     9.818
N=C(CC1CCC1)[OH+]CC(=O)O   O     8.244